# Computed conformers (isolated molecules, atoms numbered as in the SMILES, hydrogens last, machine-learned potential, ±0.4 kJ/mol)

## C[C@H](N=[N+]=[N-])S(C)(=O)=O

conformer: shape, relative energy (kJ/mol)
1: C1-C2-N3-N4 -45°; C1-C2-S6-C7 -177°, 0.0
2: C1-C2-N3-N4 161°; C1-C2-S6-C7 61°, 2.0
3: C1-C2-N3-N4 149°; C1-C2-S6-C7 172°, 10.4

## CCC1=NNCC1

1: C1-C2-C3-N4 -4°, 0.0
2: C1-C2-C3-N4 -114°, 0.8